## Molecules in contact, computed (gas phase, best geometry found, against the relaxed molecules far apart, machine-learned potential, ±0.4 kJ/mol)

pair                                      interaction energy (kJ/mol)  closest contact
C=C[C@@H](C)C#N with S                    -12                          N···H 2.78 Å
CC(C)(C)C=O with Br                       -25                          O···H 1.83 Å
C=CN(C)CF with CNC                        -21                          H···H 2.51 Å
CC(=O)[O-] with CNC(C)=O                  -110                         O···H 1.73 Å
C[C@@H](O)Cl with CC=O                    -38                          H···O 1.82 Å
C#C[C@@H]1CCN1 with O=c1cc[nH]c(=O)[nH]1  -54                          N···H 1.88 Å
N#C[C@@H](Cl)CO with S                    -17                          H···S 2.42 Å
CO[C@@H](C)C#N with c1ccoc1               -19                          H···O 2.61 Å